Computed reaction enthalpies from bond strengths (isolated molecules, 298.15 K, bond dissociation enthalpies in kJ/mol, ±1.9 kJ/mol)

COC(=O)OCS + C → COC(=O)OCSC + [H][H]: ΔH 64.9 kJ/mol
  broken: S-H in COC(=O)OCS 367.5, C-H in C 438.0
  formed: S-C in COC(=O)OCSC 305.2, H-H in [H][H] 435.4